Distorted molecules: calculated forces (eV/Å, ±0.009) and positions (Å); atoms in the order of the SMILES, hydrogens last

COCNC(=O)NCCO:

Energy above the relaxed shape: 10.603 eV

22
forces, positions
C -4.523 -0.405 -4.926 1.071 1.773 2.725
O 1.594 -0.186 7.145 1.991 0.861 2.350
C -2.952 -5.336 0.012 2.537 0.702 1.179
N 1.723 22.608 -12.380 1.587 -0.339 0.623
C 1.129 5.466 2.724 0.454 0.308 -0.309
O 1.232 -8.282 1.038 0.341 1.718 -0.511
N 3.926 -0.749 -3.615 -0.593 -0.588 -0.618
C -10.174 0.014 17.301 -1.339 -0.145 -1.925
C 7.529 -0.323 8.135 -2.503 -1.250 -1.955
O -6.591 -2.171 -1.521 -1.644 -2.471 -2.134
H 2.393 1.034 1.845 -0.020 1.413 2.131
H 0.179 0.884 0.306 1.240 2.703 2.214
H 0.402 -0.125 1.390 0.837 1.833 3.744
H 0.585 3.022 -2.973 2.364 1.527 0.643
H 1.248 0.342 -0.615 3.450 0.189 1.350
H -4.354 -19.184 6.840 1.403 -1.069 0.860
H -1.769 0.963 1.031 0.017 -1.426 -0.943
H 0.960 -2.910 -2.936 -1.774 0.952 -1.302
H 6.988 1.878 -11.314 -0.921 -0.018 -2.686
H -0.033 0.920 -3.798 -2.842 -1.390 -0.745
H -4.348 0.647 -4.371 -3.061 -1.041 -2.709
H 4.857 1.894 0.683 -2.600 -3.118 -2.316

CC(=O)C/C(CCO)=N\O:

Energy above the relaxed shape: 0.432 eV

21
forces, positions
C -0.423 -0.010 -0.157 0.638 0.257 2.842
C -5.279 -0.035 -0.582 -0.037 0.321 1.506
O 6.223 0.076 0.611 -1.366 0.308 1.381
C -0.430 -0.019 0.162 0.859 0.457 0.283
C -0.042 -0.086 -0.062 0.475 -0.490 -0.823
C 0.001 0.005 -0.019 -0.064 0.011 -2.126
C -0.042 0.009 0.052 -1.528 0.443 -2.030
O 0.032 0.049 -0.141 -1.726 1.519 -1.137
N 0.025 0.035 0.021 0.584 -1.757 -0.696
O 0.000 0.033 0.000 1.057 -2.090 0.591
H -0.015 0.016 -0.039 1.264 1.140 2.974
H -0.011 -0.014 -0.040 1.292 -0.614 2.864
H 0.000 0.001 0.023 -0.099 0.201 3.635
H -0.028 -0.007 0.062 1.895 0.275 0.568
H -0.020 0.008 -0.005 0.765 1.484 -0.072
H 0.004 0.005 -0.002 0.532 0.862 -2.461
H 0.009 0.013 0.017 0.020 -0.786 -2.866
H 0.005 0.002 -0.015 -1.860 0.777 -3.011
H 0.015 0.009 -0.004 -2.137 -0.419 -1.742
H -0.020 -0.068 0.117 -1.765 1.149 -0.246
H -0.003 -0.021 0.001 1.080 -3.048 0.555

COC(=O)CN(C)/C=C/c1ccc([N+](=O)[O-])cc1:

Energy above the relaxed shape: 7.126 eV

32
forces, positions
C 3.509 -0.638 -5.347 1.465 5.036 -0.386
O -1.783 -3.133 6.403 1.352 4.292 0.680
C 2.407 4.195 -7.563 1.455 2.916 0.614
O -0.689 -1.875 1.960 1.798 2.584 -0.525
C 3.790 -2.178 1.300 1.272 2.144 1.766
N -2.336 0.450 -0.985 1.402 0.730 1.674
C 6.761 1.789 -0.334 2.643 0.265 1.486
C -4.299 6.815 4.452 0.454 0.046 0.933
C -2.740 -1.612 -1.604 0.526 -1.092 0.393
C 6.565 -5.527 -4.036 -0.663 -1.668 -0.189
C -9.299 6.345 6.998 -1.890 -1.726 0.083
C 7.861 -3.538 -3.183 -3.101 -2.294 -0.411
C -4.605 3.749 3.570 -2.651 -3.334 -1.376
N 9.734 -0.995 -4.363 -3.871 -4.022 -1.924
O -0.369 -1.354 -0.220 -3.600 -4.693 -2.921
O -8.648 2.038 3.000 -4.871 -3.633 -1.618
C -4.676 -3.621 -1.846 -1.347 -3.394 -1.811
C 6.340 2.774 -0.539 -0.434 -2.784 -1.126
H -0.683 3.502 1.328 1.285 5.996 -0.169
H -1.453 -0.021 0.441 2.544 5.005 -0.800
H -0.394 -0.733 -0.090 0.841 4.821 -1.240
H 0.835 0.386 -0.036 1.865 2.468 2.606
H -6.413 1.361 2.182 0.405 2.282 2.141
H 0.021 -2.560 1.108 2.777 -0.703 1.788
H -1.511 -1.174 -1.005 3.429 0.896 2.099
H -0.671 0.418 0.236 3.080 0.261 0.455
H 2.517 -1.729 -1.001 -0.620 0.616 1.149
H 2.896 -1.898 -0.832 1.440 -1.429 0.159
H -0.020 -2.513 -2.527 -2.093 -0.823 1.057
H -2.968 0.476 1.247 -4.012 -2.201 -0.008
H 1.354 -0.023 -0.024 -1.343 -4.109 -2.627
H -1.032 0.826 1.314 0.590 -3.022 -1.594

N#C[C@@H](CCC(=O)O)Cc1ccccc1:

Energy above the relaxed shape: 0.445 eV

28
forces, positions
N 2.225 0.264 3.527 -2.463 0.591 -1.744
C -2.300 -0.274 -3.908 -1.813 0.669 -0.740
C 0.675 -0.335 0.251 -0.996 0.740 0.463
C 1.146 0.697 -0.386 -0.689 -0.709 0.962
C 1.088 -1.733 -1.092 -1.937 -1.469 1.298
C -2.482 1.298 2.796 -2.589 -0.980 2.491
O 0.099 -1.129 -1.078 -2.256 -0.064 3.227
O 1.738 -0.415 -1.848 -3.775 -1.657 2.751
C -0.002 -0.137 1.892 0.290 1.596 0.224
C 0.820 -0.784 -0.392 1.271 0.962 -0.689
C -0.819 0.906 -0.074 1.098 1.001 -2.072
C 0.530 -0.384 -0.278 1.987 0.412 -2.948
C -0.812 1.131 1.299 3.087 -0.294 -2.466
C -0.424 -0.737 -0.972 3.300 -0.318 -1.076
C -0.334 0.669 -0.341 2.381 0.239 -0.202
H -0.030 -0.022 0.256 -1.595 1.262 1.203
H -0.575 0.440 0.623 -0.095 -1.242 0.177
H -0.326 0.083 -0.545 -0.048 -0.641 1.867
H -0.368 0.679 -0.130 -1.654 -2.534 1.493
H -0.134 0.022 0.214 -2.623 -1.498 0.448
H -0.427 0.745 1.277 -4.147 -1.306 3.534
H -0.655 -0.134 -1.290 0.772 1.731 1.252
H 0.058 0.026 -0.112 -0.020 2.581 -0.116
H 0.357 -0.298 0.180 0.251 1.569 -2.479
H -0.137 -0.067 0.019 1.851 0.520 -4.015
H 0.687 -0.518 -0.635 3.785 -0.722 -3.127
H 0.375 0.007 0.395 4.121 -0.907 -0.725
H 0.025 -0.002 0.352 2.549 0.171 0.855